# Calculated enthalpies of homolysis (gas phase, 298.15 K, some bonds left out, ±2 kJ/mol)

## O=C=C(Br)CCO

{"bond": "O-H", "radicals_formed": "[O]CCC(Br)=C=O + hydrogen atom, [H]", "enthalpy_of_homolysis_kj_per_mol": 440}
{"bond": "C-H", "radicals_formed": "O=C=C(Br)C[CH]O + hydrogen atom, [H]", "enthalpy_of_homolysis_kj_per_mol": 398}
{"bond": "C-O", "radicals_formed": "[CH2]CC(Br)=C=O + hydroxyl radical, [OH]", "enthalpy_of_homolysis_kj_per_mol": 397}
{"bond": "C-C", "radicals_formed": "O=C=[C]Br + [CH2]CO", "enthalpy_of_homolysis_kj_per_mol": 383}
{"bond": "C-H", "radicals_formed": "O=C=C(Br)[CH]CO + hydrogen atom, [H]", "enthalpy_of_homolysis_kj_per_mol": 372}
{"bond": "C-C", "radicals_formed": "[CH2]C(Br)=C=O + [CH2]O", "enthalpy_of_homolysis_kj_per_mol": 318}
{"bond": "C-Br", "radicals_formed": "O=C=[C]CCO + bromine atom, [Br]", "enthalpy_of_homolysis_kj_per_mol": 271}

## O=C=C(C=O)Cc1ccc(Cl)cc1

{"bond": "C-H", "radicals_formed": "O=C=C(C=O)Cc1c[c]c(Cl)cc1 + hydrogen atom, [H]", "enthalpy_of_homolysis_kj_per_mol": 479}
{"bond": "C-H", "radicals_formed": "O=C=C(C=O)Cc1[c]cc(Cl)cc1 + hydrogen atom, [H]", "enthalpy_of_homolysis_kj_per_mol": 471}
{"bond": "C-Cl", "radicals_formed": "O=C=C(C=O)Cc1cc[c]cc1 + chlorine atom, [Cl]", "enthalpy_of_homolysis_kj_per_mol": 406}
{"bond": "C-C", "radicals_formed": "[CH2]C(=C=O)C=O + Clc1cc[c]cc1", "enthalpy_of_homolysis_kj_per_mol": 399}
{"bond": "C-C", "radicals_formed": "O=C=[C]Cc1ccc(Cl)cc1 + formyl radical, [CH]=O", "enthalpy_of_homolysis_kj_per_mol": 383}
{"bond": "C-H", "radicals_formed": "O=[C]C(=C=O)Cc1ccc(Cl)cc1 + hydrogen atom, [H]", "enthalpy_of_homolysis_kj_per_mol": 381}
{"bond": "C-C", "radicals_formed": "O=C=[C]C=O + [CH2]c1ccc(Cl)cc1", "enthalpy_of_homolysis_kj_per_mol": 358}
{"bond": "C-H", "radicals_formed": "O=C=C([CH]c1ccc(Cl)cc1)C=O + hydrogen atom, [H]", "enthalpy_of_homolysis_kj_per_mol": 349}

## O=C=C(CC(=O)O)B(O)O

{"bond": "B-O", "radicals_formed": "O=C=C([B]O)CC(=O)O + hydroxyl radical, [OH]", "enthalpy_of_homolysis_kj_per_mol": 619}
{"bond": "C-B", "radicals_formed": "O=C=[C]CC(=O)O + O[B]O", "enthalpy_of_homolysis_kj_per_mol": 481}
{"bond": "O-H", "radicals_formed": "[O]B(O)C(=C=O)CC(=O)O + hydrogen atom, [H]", "enthalpy_of_homolysis_kj_per_mol": 480}
{"bond": "O-H", "radicals_formed": "[O]C(=O)CC(=C=O)B(O)O + hydrogen atom, [H]", "enthalpy_of_homolysis_kj_per_mol": 460}
{"bond": "C-O", "radicals_formed": "O=[C]CC(=C=O)B(O)O + hydroxyl radical, [OH]", "enthalpy_of_homolysis_kj_per_mol": 456}
{"bond": "C-C", "radicals_formed": "O=C=[C]B(O)O + [CH2]C(=O)O", "enthalpy_of_homolysis_kj_per_mol": 359}
{"bond": "C-C", "radicals_formed": "[CH2]C(=C=O)B(O)O + O=[C]O", "enthalpy_of_homolysis_kj_per_mol": 347}
{"bond": "C-H", "radicals_formed": "O=C=C([CH]C(=O)O)B(O)O + hydrogen atom, [H]", "enthalpy_of_homolysis_kj_per_mol": 339}

## O=C=C(CC(=O)O)CC(F)F

{"bond": "C-F", "radicals_formed": "O=C=C(C[CH]F)CC(=O)O + fluorine atom, [F]", "enthalpy_of_homolysis_kj_per_mol": 509}
{"bond": "O-H", "radicals_formed": "[O]C(=O)CC(=C=O)CC(F)F + hydrogen atom, [H]", "enthalpy_of_homolysis_kj_per_mol": 459}
{"bond": "C-O", "radicals_formed": "O=[C]CC(=C=O)CC(F)F + hydroxyl radical, [OH]", "enthalpy_of_homolysis_kj_per_mol": 458}
{"bond": "C-H", "radicals_formed": "O=C=C(C[C](F)F)CC(=O)O + hydrogen atom, [H]", "enthalpy_of_homolysis_kj_per_mol": 425}
{"bond": "C-C", "radicals_formed": "O=C=[C]CC(=O)O + [CH2]C(F)F", "enthalpy_of_homolysis_kj_per_mol": 387}
{"bond": "C-H", "radicals_formed": "O=C=C([CH]C(F)F)CC(=O)O + hydrogen atom, [H]", "enthalpy_of_homolysis_kj_per_mol": 382}
{"bond": "C-C", "radicals_formed": "O=C=[C]CC(F)F + [CH2]C(=O)O", "enthalpy_of_homolysis_kj_per_mol": 361}
{"bond": "C-C", "radicals_formed": "[CH2]C(=C=O)CC(=O)O + F[CH]F", "enthalpy_of_homolysis_kj_per_mol": 357}
{"bond": "C-H", "radicals_formed": "O=C=C([CH]C(=O)O)CC(F)F + hydrogen atom, [H]", "enthalpy_of_homolysis_kj_per_mol": 341}
{"bond": "C-C", "radicals_formed": "[CH2]C(=C=O)CC(F)F + O=[C]O", "enthalpy_of_homolysis_kj_per_mol": 339}

## O=C=C(CC(=O)O)OC(F)(F)F

{"bond": "C-F", "radicals_formed": "O=C=C(CC(=O)O)O[C](F)F + fluorine atom, [F]", "enthalpy_of_homolysis_kj_per_mol": 538}
{"bond": "C-O", "radicals_formed": "O=[C]CC(=C=O)OC(F)(F)F + hydroxyl radical, [OH]", "enthalpy_of_homolysis_kj_per_mol": 457}
{"bond": "C-O", "radicals_formed": "O=C=[C]CC(=O)O + [O]C(F)(F)F", "enthalpy_of_homolysis_kj_per_mol": 370}
{"bond": "C-C", "radicals_formed": "O=C=[C]OC(F)(F)F + [CH2]C(=O)O", "enthalpy_of_homolysis_kj_per_mol": 350}
{"bond": "C-H", "radicals_formed": "O=C=C([CH]C(=O)O)OC(F)(F)F + hydrogen atom, [H]", "enthalpy_of_homolysis_kj_per_mol": 340}
{"bond": "C-C", "radicals_formed": "[CH2]C(=C=O)OC(F)(F)F + O=[C]O", "enthalpy_of_homolysis_kj_per_mol": 330}
{"bond": "C-O", "radicals_formed": "[O]C(=C=O)CC(=O)O + F[C](F)F", "enthalpy_of_homolysis_kj_per_mol": 268}

## O=C=C(CC(F)(F)F)C(F)F

{"bond": "C-F", "radicals_formed": "O=C=C(C[C](F)F)C(F)F + fluorine atom, [F]", "enthalpy_of_homolysis_kj_per_mol": 534}
{"bond": "C-F", "radicals_formed": "O=C=C([CH]F)CC(F)(F)F + fluorine atom, [F]", "enthalpy_of_homolysis_kj_per_mol": 471}
{"bond": "C-H", "radicals_formed": "O=C=C(CC(F)(F)F)[C](F)F + hydrogen atom, [H]", "enthalpy_of_homolysis_kj_per_mol": 409}
{"bond": "C-C", "radicals_formed": "O=C=[C]C(F)F + [CH2]C(F)(F)F", "enthalpy_of_homolysis_kj_per_mol": 405}
{"bond": "C-C", "radicals_formed": "O=C=[C]CC(F)(F)F + F[CH]F", "enthalpy_of_homolysis_kj_per_mol": 395}
{"bond": "C-H", "radicals_formed": "O=C=C([CH]C(F)(F)F)C(F)F + hydrogen atom, [H]", "enthalpy_of_homolysis_kj_per_mol": 388}
{"bond": "C-C", "radicals_formed": "[CH2]C(=C=O)C(F)F + F[C](F)F", "enthalpy_of_homolysis_kj_per_mol": 375}